## Computed bonds broken and formed (isolated molecules, 298.15 K, bond dissociation enthalpies in kJ/mol, from a machine-learned potential, ±2 kJ/mol)

CSC=C(O)CCC#N + hydrogen, [H][H] → methanethiol, CS + C=C(O)CCC#N; broken S-C in CSC=C(O)CCC#N 380.2, H-H in hydrogen, [H][H] 435.4; formed S-H in methanethiol, CS 360.3, C-H in C=C(O)CCC#N 475.7; ΔH 815.6 - 836.0 = -20.4 kJ/mol